## Electron affinities of radicals (computed, gas phase, 298.15 K, ±0.6 kcal/mol)

radical	anion	electron affinity (kcal/mol)
CC(C)(C)C([O])C=CC(=O)C1CCC1	CC(C)(C)C([O-])C=CC(=O)C1CCC1	61.0
CC(C)(C)C(O)C=CC(=O)[C]1CCC1	CC(C)(C)C(O)C=CC(=O)[C-]1CCC1	51.4